Proton affinities (calculated, gas phase, 298.15 K, ±2 kJ/mol):

**CSCNC(=O)NCOC(C)=O**

ion formed,atom,proton affinity (kJ/mol)
CSCNC(=[OH+])NCOC(C)=O,O,924.7

**C=Cc1ccc(C(N)=O)nn1**

ion formed,atom,proton affinity (kJ/mol)
C=Cc1ccc(C(N)=O)n[nH+]1,N,916.4
C=Cc1ccc(C(N)=O)[nH+]n1,N,913.0
C=Cc1ccc(C(N)=[OH+])nn1,O,880.5

**CP(C)C1NC1CCO**

ion formed,atom,proton affinity (kJ/mol)
C[PH+](C)C1NC1CCO,P,968.5
CP(C)C1[NH2+]C1CCO,N,963.6

**CP(C)N(C=O)C(=O)O**

ion formed,atom,proton affinity (kJ/mol)
C[PH+](C)N(C=O)C(=O)O,P,903.0
CP(C)N(C=[OH+])C(=O)O,O,839.1
CP(C)N(C=O)C(O)=[OH+],O,835.8

**NC(=O)CC(=O)C=CCS**

ion formed,atom,proton affinity (kJ/mol)
NC(=[OH+])CC(=O)C=CCS,O,908.0
NC(=O)CC(=O)C=CC[SH2+],S,784.5

**CSc1ccc(C2CO2)cc1**

ion formed,atom,proton affinity (kJ/mol)
C[SH+]c1ccc(C2CO2)cc1,S,843.5

**C=C(COC=CC(C)=O)c1ccc(N)cc1**

ion formed,atom,proton affinity (kJ/mol)
C=C(COC=CC(C)=[OH+])c1ccc(N)cc1,O,935.1
C=C(COC=CC(C)=O)c1ccc([NH3+])cc1,N,931.4

**CC(C)(C)C1CCCCCSC1**

ion formed,atom,proton affinity (kJ/mol)
CC(C)(C)C1CCCCC[SH+]C1,S,884.2

**C#CC=CC(=O)OCc1ccc(C(F)(F)F)cc1**

ion formed,atom,proton affinity (kJ/mol)
C#CC=CC(=[OH+])OCc1ccc(C(F)(F)F)cc1,O,851.5
C#CC=CC(=O)[OH+]Cc1ccc(C(F)(F)F)cc1,O,754.9

**CC(=O)OCC(=O)N(C)CCC#N**

ion formed,atom,proton affinity (kJ/mol)
CC(=O)OCC(=[OH+])N(C)CCC#N,O,911.7
CC(=[OH+])OCC(=O)N(C)CCC#N,O,872.7

**CN(C=CC1CCC1)Cc1ccc(F)cc1**

ion formed,atom,proton affinity (kJ/mol)
C[NH+](C=CC1CCC1)Cc1ccc(F)cc1,N,955.0